Computed conformers (isolated molecules, atoms numbered as in the SMILES, hydrogens last, from a machine-learned potential, ±0.4 kJ/mol)

**C[Si](C)(C)[C@H]1O[C@H]1CCO**

| conformer | shape | energy above the lowest (kJ/mol) |
| --- | --- | --- |
| 1 | C1-Si2-C5-O6 -8°; O6-C7-C8-C9 -57°; C7-C8-C9-O10 72°; C8-C9-O10-H26 -47°; hydrogen bond O10-H···O6 2.04 Å | 0.0 |
| 2 | C1-Si2-C5-O6 69°; O6-C7-C8-C9 164°; C7-C8-C9-O10 -67°; C8-C9-O10-H26 179° | 5.5 |
| 3 | C1-Si2-C5-O6 114°; O6-C7-C8-C9 -75°; C7-C8-C9-O10 -66°; C8-C9-O10-H26 172° | 7.2 |
| 4 | C1-Si2-C5-O6 -134°; O6-C7-C8-C9 -59°; C7-C8-C9-O10 -59°; C8-C9-O10-H26 78° | 8.1 |
| 5 | C1-Si2-C5-O6 -170°; O6-C7-C8-C9 154°; C7-C8-C9-O10 61°; C8-C9-O10-H26 180° | 8.9 |

**C[Si](C)(C)[C@H]1O[C@@H]1CCO**

| conformer | shape | energy above the lowest (kJ/mol) |
| --- | --- | --- |
| 1 | C1-Si2-C5-O6 -49°; O6-C7-C8-C9 -39°; C7-C8-C9-O10 66°; C8-C9-O10-H26 -49°; hydrogen bond O10-H···O6 1.98 Å | 0.0 |
| 2 | C1-Si2-C5-O6 -49°; O6-C7-C8-C9 65°; C7-C8-C9-O10 -70°; C8-C9-O10-H26 40°; hydrogen bond O10-H···O6 2.06 Å | 0.7 |
| 3 | C1-Si2-C5-O6 69°; O6-C7-C8-C9 76°; C7-C8-C9-O10 65°; C8-C9-O10-H26 -172° | 5.5 |
| 4 | C1-Si2-C5-O6 -165°; O6-C7-C8-C9 -161°; C7-C8-C9-O10 65°; C8-C9-O10-H26 -57° | 7.3 |
| 5 | C1-Si2-C5-O6 -168°; O6-C7-C8-C9 79°; C7-C8-C9-O10 64°; C8-C9-O10-H26 69° | 8.2 |

**CO[C@](Nc1cc2nnsc2nc1F)(NC(C)(C)C)[N+](=O)[O-]**

| conformer | shape | energy above the lowest (kJ/mol) |
| --- | --- | --- |
| 1 | C1-O2-C3-N4 -55°; O2-C3-N4-C5 -47°; C3-N4-C5-C6 -21°; O2-C3-N15-C16 178°; C3-N15-C16-C17 40°; hydrogen bond N4-H···O21 2.02 Å | 0.0 |
| 2 | C1-O2-C3-N4 -48°; O2-C3-N4-C5 -71°; C3-N4-C5-C6 20°; O2-C3-N15-C16 -167°; C3-N15-C16-C17 -167°; hydrogen bond N4-H···O22 2.05 Å | 5.4 |
| 3 | C1-O2-C3-N4 -176°; O2-C3-N4-C5 163°; C3-N4-C5-C6 18°; O2-C3-N15-C16 64°; C3-N15-C16-C17 86° | 9.7 |
| 4 | C1-O2-C3-N4 59°; O2-C3-N4-C5 49°; C3-N4-C5-C6 -17°; O2-C3-N15-C16 180°; C3-N15-C16-C17 39° | 20.5 |
| 5 | C1-O2-C3-N4 59°; O2-C3-N4-C5 57°; C3-N4-C5-C6 -21°; O2-C3-N15-C16 -57°; C3-N15-C16-C17 41° | 25.9 |

**NC1C=C1**

| conformer | shape | energy above the lowest (kJ/mol) |
| --- | --- | --- |
| 1 | H5-N1-C2-C3 -156° | 0.0 |
| 2 | H5-N1-C2-C3 92° | 1.8 |